# Enthalpies of isomers of C6H9FO2 (computed, gas phase, 298.15 K, from a machine-learned potential, ±0.4 kcal/mol)

isomer: ΔH relative to the lowest isomer listed (kcal/mol)
- O=C(/C=C/CF)CCO: 6.7
- C#CC[C@](O)(CF)OC: 36.8
- C=C[C@H](F)O/C=C/CO: 26.5
- COC(=O)C/C=C/CF: 0.0